**Bond lengths and angles (computed, isolated molecules, atoms numbered as in the SMILES, hydrogens last)**

COC(=O)[C@@H]1OCNc2c(C#N)cccc21

bond: length (Å)
C1-O2: 1.435
O2-C3: 1.339
C3=O4: 1.201
C3-C5: 1.529
C5-O6: 1.407
O6-C7: 1.409
C7-N8: 1.444
N8-C9: 1.371
C9:C10: 1.408
C10-C11: 1.429
C11#N12: 1.160
C10:C13: 1.394
C13:C14: 1.386
C14:C15: 1.392
C15:C16: 1.389
C16-C5: 1.518
C16:C9: 1.404

angle: value (degrees)
C1-O2-C3: 114.4
O2-C3-O4: 124.3
O2-C3-C5: 110.2
O4-C3-C5: 125.5
C3-C5-O6: 111.1
C3-C5-C16: 110.8
O6-C5-C16: 112.6
C5-O6-C7: 112.8
O6-C7-N8: 109.0
C7-N8-C9: 116.0
N8-C9-C10: 121.8
N8-C9-C16: 119.6
C10-C9-C16: 118.6
C9-C10-C11: 117.8

COC(=O)[C@@H]1S[C@@H](O)[C@@](S)(C(C)(C)C)C[C@H]1N

bond: length (Å)
C1-O2: 1.433
O2-C3: 1.336
C3=O4: 1.206
C3-C5: 1.512
C5-S6: 1.821
S6-C7: 1.818
C7-O8: 1.413
C7-C9: 1.544
C9-S10: 1.843
C9-C11: 1.583
C11-C12: 1.536
C11-C13: 1.536
C11-C14: 1.531
C9-C15: 1.533
C15-C16: 1.523
C16-N17: 1.463
C16-C5: 1.523

angle: value (degrees)
C1-O2-C3: 114.5
O2-C3-O4: 123.9
O2-C3-C5: 111.3
O4-C3-C5: 124.8
C3-C5-S6: 106.5
C3-C5-C16: 111.9
S6-C5-C16: 111.4
C5-S6-C7: 97.9
S6-C7-O8: 109.9
S6-C7-C9: 114.2
O8-C7-C9: 108.8
C7-C9-S10: 107.2
C7-C9-C11: 111.8
C7-C9-C15: 110.1

COC(=O)[C@@H]1S[C@@H]2N[C@@H](SCN(/C=N/O)c3cn[nH]c3)C[C@H]21

bond: length (Å)
C1-O2: 1.433
O2-C3: 1.338
C3=O4: 1.204
C3-C5: 1.500
C5-S6: 1.874
S6-C7: 1.863
C7-N8: 1.436
N8-C9: 1.513
C9-S10: 1.802
S10-C11: 1.811
C11-N12: 1.452
N12-C13: 1.378
C13=N14: 1.278
N14-O15: 1.414
N12-C16: 1.412
C16:C17: 1.412
C17:N18: 1.328
N18:N19: 1.343
N19:C20: 1.349
C9-C21: 1.565
C21-C22: 1.516
C22-C5: 1.527
C22-C7: 1.498
C20:C16: 1.381

angle: value (degrees)
C1-O2-C3: 114.5
O2-C3-O4: 124.3
O2-C3-C5: 111.0
O4-C3-C5: 124.8
C3-C5-S6: 113.9
C3-C5-C22: 116.5
S6-C5-C22: 88.0
C5-S6-C7: 73.2
S6-C7-N8: 132.6
S6-C7-C22: 89.2
N8-C7-C22: 102.9
C7-N8-C9: 102.8
N8-C9-S10: 113.7
N8-C9-C21: 107.8

COC(=O)[C@@H]1S[C@@H]2N[C@@H](SCN(/C=N\O)c3cn[nH]c3)C[C@H]21

bond: length (Å)
C1-O2: 1.433
O2-C3: 1.339
C3=O4: 1.204
C3-C5: 1.500
C5-S6: 1.874
S6-C7: 1.858
C7-N8: 1.436
N8-C9: 1.501
C9-S10: 1.820
S10-C11: 1.824
C11-N12: 1.447
N12-C13: 1.381
C13=N14: 1.282
N14-O15: 1.410
N12-C16: 1.406
C16:C17: 1.412
C17:N18: 1.329
N18:N19: 1.338
N19:C20: 1.354
C9-C21: 1.572
C21-C22: 1.516
C22-C5: 1.527
C22-C7: 1.498
C20:C16: 1.380

angle: value (degrees)
C1-O2-C3: 114.4
O2-C3-O4: 124.2
O2-C3-C5: 111.0
O4-C3-C5: 124.7
C3-C5-S6: 114.3
C3-C5-C22: 116.6
S6-C5-C22: 87.9
C5-S6-C7: 73.3
S6-C7-N8: 132.6
S6-C7-C22: 89.4
N8-C7-C22: 101.8
C7-N8-C9: 102.0
N8-C9-S10: 114.3
N8-C9-C21: 107.5

COC(=O)[C@@H]1S[C@@H]2N[C@H](SCN(/C=N/O)c3cn[nH]c3)C[C@@H]21

bond: length (Å)
C1-O2: 1.434
O2-C3: 1.343
C3=O4: 1.201
C3-C5: 1.506
C5-S6: 1.824
S6-C7: 1.836
C7-N8: 1.465
N8-C9: 1.474
C9-S10: 1.793
S10-C11: 1.819
C11-N12: 1.439
N12-C13: 1.371
C13=N14: 1.279
N14-O15: 1.414
N12-C16: 1.400
C16:C17: 1.413
C17:N18: 1.330
N18:N19: 1.336
N19:C20: 1.356
C9-C21: 1.530
C21-C22: 1.528
C22-C5: 1.544
C22-C7: 1.551
C20:C16: 1.381

angle: value (degrees)
C1-O2-C3: 114.4
O2-C3-O4: 124.3
O2-C3-C5: 109.5
O4-C3-C5: 126.2
C3-C5-S6: 116.0
C3-C5-C22: 116.7
S6-C5-C22: 92.5
C5-S6-C7: 77.9
S6-C7-N8: 116.4
S6-C7-C22: 91.8
N8-C7-C22: 108.8
C7-N8-C9: 105.2
N8-C9-S10: 113.3
N8-C9-C21: 105.7

COC(=O)[C@@H]1SC[C@@](C)(S)[C@@]1(N)C=O

bond: length (Å)
C1-O2: 1.435
O2-C3: 1.340
C3=O4: 1.202
C3-C5: 1.513
C5-S6: 1.820
S6-C7: 1.822
C7-C8: 1.525
C8-C9: 1.522
C8-S10: 1.834
C8-C11: 1.565
C11-N12: 1.446
C11-C13: 1.522
C13=O14: 1.207
C11-C5: 1.551

angle: value (degrees)
C1-O2-C3: 114.5
O2-C3-O4: 124.2
O2-C3-C5: 109.5
O4-C3-C5: 126.3
C3-C5-S6: 113.2
C3-C5-C11: 110.7
S6-C5-C11: 105.6
C5-S6-C7: 93.8
S6-C7-C8: 106.5
C7-C8-C9: 112.2
C7-C8-S10: 110.1
C7-C8-C11: 102.9
C9-C8-S10: 106.3
C9-C8-C11: 112.2